Geometry, calculated (gas phase, Å, at the energy minimum)

CC(C)(C)[C@@H](Br)NC(=O)c1ccccc1, C12H16BrNO

31
CC(C)(C)[C@@H](Br)NC(=O)c1ccccc1
H 2.214 -0.428 0.029
N -0.358 -0.087 -0.219
H 4.259 -1.770 -0.177
H -2.282 0.215 0.358
H -3.044 2.944 -1.123
H -2.588 3.902 0.291
C -0.876 2.235 1.464
H 0.657 2.375 -0.782
H -0.630 2.718 -1.953
C 1.993 -4.284 0.014
H 4.131 -4.240 -0.185
C 0.834 -3.530 0.125
O -1.388 -1.889 0.698
H -1.595 1.773 2.142
C -0.387 -1.388 0.226
H 0.083 1.736 1.592
C 3.301 -2.264 -0.104
C 0.900 -2.137 0.107
H -0.254 3.870 -0.669
C 3.228 -3.652 -0.103
C -0.336 2.810 -0.908
C -1.553 0.670 -0.305
H 0.399 0.178 -0.826
H -3.465 2.384 0.498
Br -2.365 0.400 -2.109
H -0.134 -3.998 0.227
C 2.140 -1.507 -0.001
H 1.937 -5.363 0.019
C -2.698 2.887 -0.093
H -0.762 3.280 1.753
C -1.362 2.157 0.013

Rotational constants (GHz): 0.821, 0.241, 0.216

CC(C)(C)[C@@H](NC(=O)c1ccccc1)C(=O)O, C13H17NO3

34
CC(C)(C)[C@@H](NC(=O)c1ccccc1)C(=O)O
H 2.013 4.222 -3.383
C 3.152 2.416 -3.154
O -3.174 -2.032 -0.285
C -0.539 0.228 2.548
N -0.189 -0.154 -0.350
O -1.163 -2.562 -1.111
C 0.121 -2.086 1.887
H 4.066 0.523 -2.720
H -2.096 0.111 0.384
C 1.076 1.562 -1.502
H 0.175 3.453 -1.890
H 3.956 2.746 -3.796
H -0.294 -0.003 3.585
H 1.033 -1.703 1.429
C -1.852 -1.850 -0.424
C -0.995 -1.046 1.838
H -3.400 -2.811 -0.809
C -2.238 -1.586 2.543
C -0.073 1.174 -0.626
H 2.254 -0.230 -1.249
H -1.321 0.986 2.533
H -2.546 -2.553 2.150
C -1.334 -0.669 0.368
H -3.078 -0.898 2.444
C 1.028 2.823 -2.095
H 0.346 0.650 2.075
H -2.023 -1.708 3.605
O -0.846 2.006 -0.177
H 0.306 -0.819 -0.921
H 0.345 -2.328 2.927
C 2.059 3.246 -2.922
H -0.159 -3.008 1.378
C 2.178 0.736 -1.729
C 3.213 1.164 -2.553

Rotational constants (GHz): 0.920, 0.249, 0.238